## Geometry, computed (isolated molecules, Å, at the energy minimum)

24
C7H10N4O3
C 1.946 0.371 0.419
O -2.983 1.826 0.915
N -3.461 -0.303 0.617
C -0.299 1.382 -0.058
H 2.259 -1.400 1.619
H 0.870 -2.902 0.132
H 2.010 1.107 1.219
N -4.534 0.337 1.170
N -4.334 1.549 1.368
H 1.433 1.751 -1.154
H -1.138 -0.484 -0.366
C -2.575 0.652 0.493
H 2.942 0.280 -0.022
H 0.580 -0.897 1.520
C 0.993 0.874 -0.678
O -0.400 2.491 0.404
C 1.283 -1.955 -0.206
H 0.083 0.058 -2.482
C 1.504 -0.991 0.947
C 0.813 -0.221 -1.725
H 2.228 -2.150 -0.726
O 0.345 -1.432 -1.146
N -1.340 0.458 -0.042
H 1.774 -0.401 -2.219

Structure: O=C(Nc1nnno1)[C@H]1CCCOC1

27
C8H10N4O4S
N 3.716 -0.883 1.747
H -0.522 -1.897 1.557
O -1.427 -1.576 -1.875
C 3.283 0.312 1.349
C -2.152 1.002 -0.149
O 0.580 -2.011 -1.176
H -2.610 2.084 -3.185
N 1.445 -1.543 1.806
S -0.478 1.166 -2.792
N 2.013 0.657 1.148
H 4.031 1.072 1.169
C -0.021 0.231 -1.332
H 1.063 0.272 -1.269
H -0.175 1.773 0.071
C -2.252 1.379 -2.440
C -0.643 0.795 -0.050
O -1.104 -1.187 1.251
O -2.490 1.920 -1.177
C 2.748 -1.768 1.960
N -0.323 -1.246 -1.483
H -0.608 0.631 2.061
H 3.042 -2.757 2.286
H -2.514 1.441 0.779
C 1.136 -0.318 1.389
C -0.334 -0.015 1.216
H -2.745 0.413 -2.556
H -2.661 0.050 -0.308

Structure: O=[N+]([O-])[C@H]1SCOC[C@H]1[C@@H](O)c1ncncn1

27
C8H10N4O4S
C 0.368 0.223 -3.293
C -0.988 -0.753 1.524
O -0.441 -1.851 0.811
S 1.917 -0.727 0.285
H -2.055 -0.768 1.312
N -1.533 -0.620 -1.630
H -0.708 1.303 1.933
N -0.253 -0.908 -3.608
O -0.644 2.571 -0.251
H -2.144 1.216 0.041
C 0.916 -2.016 1.081
H -0.105 2.621 -1.051
N 0.134 0.957 -2.206
O 1.268 0.268 3.340
H 1.114 -2.012 2.155
C -1.066 1.235 -0.125
H 1.241 -2.955 0.641
H -0.833 -0.909 2.593
C -0.803 0.469 -1.397
C -0.417 0.615 1.135
O 2.632 1.719 2.478
H -1.761 -2.166 -2.971
C -1.203 -1.267 -2.743
H 1.128 0.579 -3.975
N 1.717 0.920 2.406
C 1.109 0.691 1.042
H 1.410 1.564 0.471

Structure: O=[N+]([O-])[C@H]1SCOC[C@@H]1[C@@H](O)c1ncncn1

29
C9H14N4OS
C 3.935 -0.181 -1.658
H -0.151 0.303 -2.177
H -1.587 -1.220 1.581
H 4.088 0.589 -0.903
H -0.868 -2.326 0.414
H 4.279 -1.123 -1.228
H -0.010 -1.410 -1.847
C 0.045 -0.424 -1.385
C 0.547 -1.165 1.519
O 2.114 -0.462 -3.164
H 4.511 0.033 -2.553
H -0.198 1.453 0.688
C -2.199 1.311 1.229
C -0.800 -1.320 0.831
S 1.935 -1.428 0.389
H -1.982 -0.555 -0.765
C -1.024 -0.310 -0.297
N -4.187 1.504 2.133
H -1.303 1.805 -0.628
C 1.465 -0.215 -0.885
N -3.297 1.456 3.061
H -4.007 1.440 0.097
H 0.643 -0.191 2.000
C 2.480 -0.306 -2.021
N -2.047 1.336 2.534
C -1.126 1.137 0.217
H 0.669 -1.921 2.293
H 1.590 0.780 -0.446
N -3.514 1.410 0.971

Structure: CC(=O)[C@H]1C[C@H](Cc2nnn[nH]2)CCS1